Computed positions (pm) and forces (nN, ±0.014), distorted molecules. Atoms in the order of the SMILES, hydrogens last

COc1ccc(CN(C)/C=C\CF)cc1

Energy above the relaxed shape: 725 zJ

31
positions, forces
C 415.7 -7.6 220.1 -0.587 1.071 7.093
O 279.1 -23.3 293.4 7.630 -0.195 -2.086
C 181.8 -38.5 205.5 4.626 3.697 -5.546
C 189.4 -2.9 66.6 -14.129 -4.753 6.265
C 61.0 -18.8 -5.4 5.417 2.167 0.085
C -56.3 -28.1 63.0 -1.988 -2.932 0.923
C -188.5 -45.5 -16.8 1.924 5.935 -0.037
N -166.9 -67.8 -161.2 -2.448 0.493 6.967
C -151.0 -195.3 -199.8 4.971 -10.001 -4.006
C -163.2 21.6 -251.9 1.286 14.289 -3.739
C -158.3 169.5 -240.5 -0.787 -4.077 -3.665
C -149.9 239.8 -114.6 -3.004 7.925 -3.855
F -273.8 275.2 -52.6 -1.245 -1.205 0.347
C -53.1 -49.3 206.5 -1.514 -1.003 -6.979
C 68.5 -63.7 265.0 -9.836 0.884 9.137
H 416.3 95.4 177.7 0.395 -1.787 0.118
H 488.3 -20.1 310.2 -1.887 1.297 -2.501
H 442.8 -91.6 159.6 -0.993 -0.356 -1.484
H 272.4 8.7 23.1 9.700 1.655 -5.564
H 65.5 -9.4 -115.5 -0.364 -0.049 1.236
H -253.3 -116.8 20.3 -1.293 -3.427 1.134
H -248.0 48.7 6.6 1.016 -1.257 -1.724
H -162.4 -209.7 -317.3 0.278 0.547 4.151
H -210.2 -273.8 -150.3 -0.856 1.177 -0.126
H -41.9 -239.2 -172.7 -2.906 1.683 -1.208
H -142.4 -7.8 -351.8 -0.540 -1.118 -1.040
H -164.8 243.4 -336.3 0.251 -4.140 3.509
H -93.8 203.4 -41.2 3.651 -3.105 4.523
H -117.1 347.0 -133.5 0.656 -2.269 -0.123
H -148.9 -80.4 244.0 -0.044 0.589 1.579
H 47.6 -50.0 380.8 2.623 -1.734 -3.382

CC#CCO/C=C/[C@H]1CO1

Energy above the relaxed shape: 29 zJ

20
positions, forces
C -5.6 221.6 280.7 1.194 -1.257 1.728
C -28.6 84.5 234.1 0.236 0.775 0.406
C -48.6 -27.6 195.7 0.424 -0.504 -0.222
C -67.5 -164.4 147.0 -1.789 -0.029 0.813
O 33.2 -211.8 62.7 1.008 -0.714 0.749
C 41.9 -158.5 -59.6 1.239 -1.192 -2.158
C -36.7 -66.6 -114.2 0.612 0.947 -1.173
C -13.2 -16.7 -252.9 -2.067 -2.146 -0.201
C 100.6 60.7 -291.8 2.102 2.271 -0.636
O 95.3 -77.9 -324.9 0.095 0.297 0.079
H -92.9 279.4 261.6 -0.882 1.025 -0.211
H 14.8 222.8 391.4 -0.309 -0.018 -1.731
H 80.7 264.4 229.8 -0.214 0.073 0.052
H -164.3 -168.2 94.8 0.245 -0.202 0.101
H -73.4 -233.8 232.5 0.264 0.418 -0.679
H 120.3 -207.7 -121.8 -1.059 0.812 1.207
H -111.7 -15.7 -59.2 -0.958 0.467 0.670
H -101.5 -10.1 -318.4 0.380 0.228 0.889
H 93.2 132.1 -376.8 0.145 -1.046 0.977
H 175.4 86.4 -215.2 -0.664 -0.206 -0.661

CC#CCOCS

Energy above the relaxed shape: 36 zJ

15
positions, forces
C -245.9 77.2 171.9 0.021 0.011 0.021
C -153.0 4.0 86.4 -0.001 -0.003 -0.016
C -76.9 -57.1 15.4 0.005 0.010 0.024
C 17.8 -129.8 -69.5 -0.021 -0.017 -0.093
O 81.2 -46.6 -165.7 0.201 -0.109 0.057
C 158.5 55.8 -109.8 -0.703 0.424 0.798
S 300.3 4.5 -9.6 2.275 -1.496 -4.055
H -342.7 88.2 123.6 -0.005 -0.005 -0.005
H -207.2 176.5 194.0 -0.008 -0.010 -0.002
H -260.2 24.8 266.2 -0.008 0.004 -0.005
H 93.2 -178.5 -7.3 0.000 -0.003 0.012
H -33.9 -206.1 -127.3 -0.002 0.016 0.010
H 101.5 113.6 -36.7 -0.433 0.189 -0.304
H 188.1 120.0 -192.0 0.228 -0.074 0.064
H 372.7 -42.3 -128.8 -1.550 1.061 3.495

N#C[C@H](C[N+](=O)[O-])Oc1ccccc1

Energy above the relaxed shape: 863 zJ

22
positions, forces
N 164.8 276.4 149.2 2.483 1.451 1.139
C 69.2 219.5 124.4 -4.942 -3.079 -3.351
C -55.4 149.5 60.9 11.217 -6.184 -4.648
C -161.1 175.3 138.6 -11.072 8.435 12.455
N -296.2 140.8 101.0 -2.134 -9.120 -10.997
O -302.5 120.0 -35.2 -0.157 2.789 6.824
O -378.7 85.0 172.0 1.447 2.827 0.702
O -37.0 -8.0 75.9 -3.948 10.275 3.892
C 45.9 -63.3 -7.0 -6.243 -3.284 5.744
C 28.3 -196.9 10.6 7.793 -8.722 -5.999
C 117.7 -272.6 -80.4 -7.091 -4.110 5.469
C 199.1 -219.4 -179.2 -0.774 -12.081 2.199
C 198.5 -96.4 -189.2 -0.360 19.591 -0.985
C 108.2 -8.0 -101.3 12.411 5.205 -12.476
H -61.5 174.3 -48.3 -0.078 -0.419 1.873
H -162.7 146.1 252.5 1.288 0.654 -3.591
H -183.4 289.3 138.9 1.954 -1.950 0.606
H -21.9 -258.2 85.0 -0.395 1.540 -0.206
H 94.4 -385.1 -70.4 1.676 2.748 -0.639
H 258.2 -283.3 -237.3 1.218 -1.287 -1.222
H 268.3 -36.7 -259.6 -2.198 -1.817 1.745
H 138.1 103.3 -122.0 -2.094 -3.462 1.463